Computed conformers of CC(=O)c1cc(/C=C/c2cccc(CO)c2)ccn1 (gas phase, atoms numbered as in the SMILES, hydrogens last, machine-learned potential, ±0.004 eV)

conformer: shape | relative energy (eV)
1: C1-C2-C4-C5 179°; C5-C6-C7-C8 9°; C7-C8-C9-C10 9°; C12-C13-C14-O15 38°; C13-C14-O15-H31 59° | 0.000
2: C1-C2-C4-C5 -179°; C5-C6-C7-C8 12°; C7-C8-C9-C10 10°; C12-C13-C14-O15 -141°; C13-C14-O15-H31 59° | 0.003
3: C1-C2-C4-C5 -180°; C5-C6-C7-C8 -2°; C7-C8-C9-C10 180°; C12-C13-C14-O15 176°; C13-C14-O15-H31 -179° | 0.016
4: C1-C2-C4-C5 180°; C5-C6-C7-C8 175°; C7-C8-C9-C10 174°; C12-C13-C14-O15 -173°; C13-C14-O15-H31 -179° | 0.026
5: C1-C2-C4-C5 -180°; C5-C6-C7-C8 174°; C7-C8-C9-C10 170°; C12-C13-C14-O15 7°; C13-C14-O15-H31 -178° | 0.039